Electron affinities of radicals, computed (isolated molecules, 298.15 K, ±0.5 kcal/mol)

radical                    anion                       electron affinity (kcal/mol)
[CH2]C(=O)C=CCS(C)(=O)=O   [CH2-]C(=O)C=CCS(C)(=O)=O   62.6
CC(=O)C=C[CH]S(C)(=O)=O    CC(=O)C=C[CH-]S(C)(=O)=O    64.7
[CH2]S(=O)(=O)CC=CC(C)=O   [CH2-]S(=O)(=O)CC=CC(C)=O   60.3
O=C([N]c1cc[nH]c1)n1ccnc1  O=C([N-]c1cc[nH]c1)n1ccnc1  64.6
O=C(NC1=C[N]C=C1)n1ccnc1   O=C(Nc1cc[n-]c1)n1ccnc1     64.7
[C]#Cc1cccc(C=CCC2CC2)c1   [C-]#Cc1cccc(C=CCC2CC2)c1   73.7
[C]#CCC(C)OC(=O)CB(O)O     [C-]#CCC(C)OC(=O)CB(O)O     86.6
C#CCC(C)OC(=O)[CH]B(O)O    C#CCC(C)OC(=O)[CH-]B(O)O    58.0
C#CCC(C)OC(=O)CB([O])O     C#CCC(C)OC(=O)CB([O-])O     75.0
C=CN1CCC([NH])C1N          C=CN1CCC([NH-])C1N          32.6
C=CN1CCC(N)C1[NH]          C=CN1CCC(N)C1[NH-]          36.9
O=C[CH]NC(=O)CC(=O)O       O=C[CH-]NC(=O)CC(=O)O       58.6
O=CC[N]C(=O)CC(=O)O        O=CC[N-]C(=O)CC(=O)O        92.4
O=CCNC(=O)[CH]C(=O)O       O=CCNC(=O)[CH-]C(=O)O       70.7
[O]C(=O)CC(=O)NCC=O        O=CCNC(=O)CC(=O)[O-]        99.1
CN(C)CN=CCC[NH]            CN(C)CN=CCC[NH-]            23.9
[NH]C1=CC1CCl              [NH-]C1=CC1CCl              45.9